**Conformers (calculated, gas phase, atoms numbered as in the SMILES, hydrogens last, from a machine-learned potential, ±0.004 eV)**

C=C[C@H](C[C@H](C=C)B(O)O)[C@@H]1CO1:

| conformer | shape | energy above the lowest (eV) |
| --- | --- | --- |
| 1 | C1-C2-C3-C4 -120°; C2-C3-C4-C5 58°; C3-C4-C5-C6 54°; C4-C5-C6-C7 129°; C4-C5-B8-O9 152° | 0.000 |
| 2 | C1-C2-C3-C4 6°; C2-C3-C4-C5 176°; C3-C4-C5-C6 -161°; C4-C5-C6-C7 125°; C4-C5-B8-O9 27° | 0.047 |
| 3 | C1-C2-C3-C4 -117°; C2-C3-C4-C5 176°; C3-C4-C5-C6 -163°; C4-C5-C6-C7 -14°; C4-C5-B8-O9 32° | 0.111 |

C=C[C@H](C[C@H](C=C)B(O)O)[C@H]1CO1:

| conformer | shape | energy above the lowest (eV) |
| --- | --- | --- |
| 1 | C1-C2-C3-C4 -118°; C2-C3-C4-C5 175°; C3-C4-C5-C6 -62°; C4-C5-C6-C7 140°; C4-C5-B8-O9 -30° | 0.000 |
| 2 | C1-C2-C3-C4 -110°; C2-C3-C4-C5 -52°; C3-C4-C5-C6 -65°; C4-C5-C6-C7 140°; C4-C5-B8-O9 -29° | 0.090 |
| 3 | C1-C2-C3-C4 -121°; C2-C3-C4-C5 176°; C3-C4-C5-C6 -62°; C4-C5-C6-C7 -25°; C4-C5-B8-O9 95° | 0.154 |
| 4 | C1-C2-C3-C4 -121°; C2-C3-C4-C5 175°; C3-C4-C5-C6 -167°; C4-C5-C6-C7 129°; C4-C5-B8-O9 44° | 0.194 |
| 5 | C1-C2-C3-C4 0°; C2-C3-C4-C5 176°; C3-C4-C5-C6 -66°; C4-C5-C6-C7 -17°; C4-C5-B8-O9 14° | 0.207 |

CSc1cccc(-c2ccccc2)n1:

| conformer | shape | energy above the lowest (eV) |
| --- | --- | --- |
| 1 | C1-S2-C3-C4 -180°; C6-C7-C8-C9 -26° | 0.000 |
| 2 | C1-S2-C3-C4 178°; C6-C7-C8-C9 -173° | 0.011 |
| 3 | C1-S2-C3-C4 180°; C6-C7-C8-C9 1° | 0.013 |

CC(C)(C)c1ccc(OC(=O)O)c2c1OCCC2:

| conformer | shape | energy above the lowest (eV) |
| --- | --- | --- |
| 1 | C1-C2-C5-C6 0°; C7-C8-O9-C10 -106°; C8-O9-C10-O11 0°; O9-C10-O12-H30 -180° | 0.000 |
| 2 | C1-C2-C5-C6 0°; C7-C8-O9-C10 -108°; C8-O9-C10-O11 -1°; O9-C10-O12-H30 -1° | 0.053 |
| 3 | C1-C2-C5-C6 118°; C7-C8-O9-C10 98°; C8-O9-C10-O11 2°; O9-C10-O12-H30 1° | 0.074 |
| 4 | C1-C2-C5-C6 0°; C7-C8-O9-C10 101°; C8-O9-C10-O11 177°; O9-C10-O12-H30 -179° | 0.110 |

CC(=O)Nc1cccnn1:

| conformer | shape | energy above the lowest (eV) |
| --- | --- | --- |
| 1 | C1-C2-N4-C5 -178°; C2-N4-C5-C6 -1° | 0.000 |
| 2 | C1-C2-N4-C5 177°; C2-N4-C5-C6 1° | 0.000 |
| 3 | C1-C2-N4-C5 0°; C2-N4-C5-C6 180° | 0.204 |
| 4 | C1-C2-N4-C5 1°; C2-N4-C5-C6 -1° | 0.252 |

17
CC(=O)Nc1cccnn1 conformer 1, 0.000 eV
C -1.16 -0.15 -3.00
C -0.77 0.40 -1.65
O -1.02 1.54 -1.30
N -0.13 -0.51 -0.84
C 0.32 -0.34 0.46
C 0.20 0.85 1.19
C 0.70 0.82 2.47
C 1.28 -0.36 2.93
N 1.37 -1.46 2.18
N 0.89 -1.45 0.95
H -0.38 -0.79 -3.42
H -2.07 -0.74 -2.89
H -1.36 0.68 -3.66
H 0.05 -1.43 -1.20
H -0.27 1.71 0.76
H 0.65 1.69 3.11
H 1.70 -0.45 3.92

17
CC(=O)Nc1cccnn1 conformer 2, 0.000 eV
C -3.22 0.07 0.11
C -1.79 -0.39 0.30
O -1.51 -1.39 0.93
N -0.85 0.43 -0.28
C 0.53 0.31 -0.24
C 1.22 -0.73 0.41
C 2.59 -0.67 0.33
C 3.17 0.39 -0.37
N 2.46 1.34 -0.97
N 1.14 1.30 -0.90
H -3.53 0.62 1.00
H -3.34 0.72 -0.76
H -3.85 -0.80 0.01
H -1.16 1.23 -0.79
H 0.69 -1.50 0.92
H 3.21 -1.42 0.80
H 4.24 0.49 -0.47

17
CC(=O)Nc1cccnn1 conformer 3, 0.204 eV
C -1.50 0.88 2.05
C -0.09 1.36 1.86
O 0.45 2.15 2.59
N 0.65 0.88 0.78
C 0.38 -0.02 -0.24
C 1.39 -0.27 -1.19
C 1.09 -1.16 -2.18
C -0.18 -1.73 -2.18
N -1.10 -1.46 -1.27
N -0.82 -0.59 -0.29
H -2.11 1.12 1.19
H -1.53 -0.20 2.16
H -1.88 1.37 2.94
H 1.58 1.29 0.77
H 2.35 0.22 -1.11
H 1.81 -1.41 -2.95
H -0.49 -2.44 -2.94

17
CC(=O)Nc1cccnn1 conformer 4, 0.252 eV
C 1.74 -1.32 1.18
C 0.97 -2.05 0.11
O 1.20 -3.21 -0.16
N -0.02 -1.39 -0.59
C -0.54 -0.11 -0.57
C -0.14 0.95 0.26
C -0.80 2.15 0.09
C -1.81 2.22 -0.87
N -2.15 1.18 -1.64
N -1.51 0.03 -1.48
H 1.08 -0.97 1.97
H 2.27 -0.46 0.76
H 2.46 -2.02 1.59
H -0.47 -1.98 -1.28
H 0.63 0.85 0.99
H -0.55 3.01 0.69
H -2.36 3.13 -1.05

C=C[C@@H](OC(=O)CNC(C)=O)C(N)=O:

| conformer | shape | energy above the lowest (eV) |
| --- | --- | --- |
| 1 | C1-C2-C3-O4 5°; C2-C3-O4-C5 -152°; C3-O4-C5-O6 1°; O4-C5-C7-N8 141°; C5-C7-N8-C9 -59°; hydrogen bond N13-H···O11 2.05 Å | 0.000 |
| 2 | C1-C2-C3-O4 4°; C2-C3-O4-C5 -153°; C3-O4-C5-O6 4°; O4-C5-C7-N8 5°; C5-C7-N8-C9 66°; hydrogen bond N13-H···O11 1.98 Å | 0.005 |
| 3 | C1-C2-C3-O4 129°; C2-C3-O4-C5 -161°; C3-O4-C5-O6 0°; O4-C5-C7-N8 141°; C5-C7-N8-C9 -59°; hydrogen bond N13-H···O11 2.07 Å | 0.045 |
| 4 | C1-C2-C3-O4 3°; C2-C3-O4-C5 -151°; C3-O4-C5-O6 0°; O4-C5-C7-N8 179°; C5-C7-N8-C9 -176° | 0.150 |
| 5 | C1-C2-C3-O4 127°; C2-C3-O4-C5 -164°; C3-O4-C5-O6 11°; O4-C5-C7-N8 -173°; C5-C7-N8-C9 79° | 0.179 |